Calculated deprotonation enthalpy by substituent (isolated molecules, 298.15 K, machine-learned potential, ±0.4 kcal/mol)

{"substituent": "acetyl", "molecule": "CC(=O)C1CCOC1=O", "product": "CC(=O)[C-]1CCOC1=O", "deprotonation_enthalpy_kcal_per_mol": 339.6}
{"substituent": "methylsulfonyl", "molecule": "CS(=O)(=O)C1CCOC1=O", "product": "CS(=O)(=O)[C-]1CCOC1=O", "deprotonation_enthalpy_kcal_per_mol": 341.7}
{"substituent": "mercapto", "molecule": "O=C1OCCC1S", "product": "O=C1OCC[C-]1S", "deprotonation_enthalpy_kcal_per_mol": 356.7}
{"substituent": "acetoxy", "molecule": "CC(=O)OC1CCOC1=O", "product": "CC(=O)O[C-]1CCOC1=O", "deprotonation_enthalpy_kcal_per_mol": 360.7}
{"substituent": "aminomethyl", "molecule": "NCC1CCOC1=O", "product": "NC[C-]1CCOC1=O", "deprotonation_enthalpy_kcal_per_mol": 366.5}
{"substituent": "tert-butyl", "molecule": "CC(C)(C)C1CCOC1=O", "product": "CC(C)(C)[C-]1CCOC1=O", "deprotonation_enthalpy_kcal_per_mol": 366.9}
{"substituent": "fluoro", "molecule": "O=C1OCCC1F", "product": "O=C1OCC[C-]1F", "deprotonation_enthalpy_kcal_per_mol": 367.7}
{"substituent": "hydroxy", "molecule": "O=C1OCCC1O", "product": "O=C1OCC[C-]1O", "deprotonation_enthalpy_kcal_per_mol": 369.8}

{"substituent": "nitro", "molecule": "O=C(CF)NC[N+](=O)[O-]", "product": "O=C(CF)N[CH-][N+](=O)[O-]", "deprotonation_enthalpy_kcal_per_mol": 342.5}
{"substituent": "formyl", "molecule": "O=CCNC(=O)CF", "product": "O=C[CH-]NC(=O)CF", "deprotonation_enthalpy_kcal_per_mol": 348.1}
{"substituent": "acetyl", "molecule": "CC(=O)CNC(=O)CF", "product": "CC(=O)[CH-]NC(=O)CF", "deprotonation_enthalpy_kcal_per_mol": 350.9}
{"substituent": "carboxy", "molecule": "O=C(O)CNC(=O)CF", "product": "O=C(O)[CH-]NC(=O)CF", "deprotonation_enthalpy_kcal_per_mol": 354.3}
{"substituent": "methoxycarbonyl", "molecule": "COC(=O)CNC(=O)CF", "product": "COC(=O)[CH-]NC(=O)CF", "deprotonation_enthalpy_kcal_per_mol": 357.6}
{"substituent": "methylsulfonyl", "molecule": "CS(=O)(=O)CNC(=O)CF", "product": "CS(=O)(=O)[CH-]NC(=O)CF", "deprotonation_enthalpy_kcal_per_mol": 358.2}
{"substituent": "cyano", "molecule": "N#CCNC(=O)CF", "product": "N#C[CH-]NC(=O)CF", "deprotonation_enthalpy_kcal_per_mol": 359.9}
{"substituent": "carbamoyl", "molecule": "NC(=O)CNC(=O)CF", "product": "NC(=O)[CH-]NC(=O)CF", "deprotonation_enthalpy_kcal_per_mol": 360.7}

{"substituent": "cyano", "molecule": "N#CCNCCO", "product": "N#CC[N-]CCO", "deprotonation_enthalpy_kcal_per_mol": 364.3}
{"substituent": "trifluoromethyl", "molecule": "OCCNCC(F)(F)F", "product": "OCC[N-]CC(F)(F)F", "deprotonation_enthalpy_kcal_per_mol": 367.6}
{"substituent": "acetyl", "molecule": "CC(=O)CNCCO", "product": "CC(=O)C[N-]CCO", "deprotonation_enthalpy_kcal_per_mol": 372.0}
{"substituent": "ethynyl", "molecule": "C#CCNCCO", "product": "C#CC[N-]CCO", "deprotonation_enthalpy_kcal_per_mol": 374.7}
{"substituent": "aminomethyl", "molecule": "NCCNCCO", "product": "NCC[N-]CCO", "deprotonation_enthalpy_kcal_per_mol": 376.2}
{"substituent": "dimethylamino", "molecule": "CN(C)CNCCO", "product": "CN(C)C[N-]CCO", "deprotonation_enthalpy_kcal_per_mol": 378.6}
{"substituent": "methyl", "molecule": "CCNCCO", "product": "CC[N-]CCO", "deprotonation_enthalpy_kcal_per_mol": 379.5}
{"substituent": "H", "molecule": "CNCCO", "product": "C[N-]CCO", "deprotonation_enthalpy_kcal_per_mol": 381.4}